## Computed isomers (gas phase, 298.15 K)

### C10H15FN6O5S2 (±0.015 eV)

| isomer | enthalpy above the lowest of these (eV) |
| --- | --- |
| CC(=O)N[C@@]1(F)CCN[C@@H](S(=O)(=O)Nc2nnc(O)s2)[C@H]1C(N)=O | 0.000 |
| CC(=O)N[C@@]1(F)CCN[C@H](S(=O)(=O)Nc2nnc(O)s2)[C@H]1C(N)=O | 0.024 |
| CC(=O)N[C@@]1(F)CCN[C@@H](S(=O)(=O)Nc2nnc(O)s2)[C@@H]1C(N)=O | 0.045 |
| CC(=O)N[C@@]1(F)CCN[C@H](S(=O)(=O)Nc2nnc(O)s2)[C@@H]1C(N)=O | 0.078 |

### C7H10O2 (±0.018 eV)

| isomer | enthalpy above the lowest of these (eV) |
| --- | --- |
| C=COC(=O)CC(=C)C | 0.000 |
| COCC=C=CCC=O | 1.755 |

### C8H16O3 (±0.02 eV)

| isomer | enthalpy above the lowest of these (eV) |
| --- | --- |
| CC(C)(C)C[C@@H](CO)C(=O)O | 0.000 |
| CC(C)(C)[C@@H](CO)CC(=O)O | 0.051 |
| CC(C)[C@@H](CO)CCC(=O)O | 0.129 |
| CC(=O)OC[C@@H](CO)C(C)C | 0.350 |
| CC(=O)CC[C@@H](CO)CCO | 1.005 |
| COC[C@@H](CO)CCC(C)=O | 1.311 |

### C9H8OS (±0.02 eV)

| isomer | enthalpy above the lowest of these (eV) |
| --- | --- |
| Cc1cc2ccc(S)cc2o1 | 0.000 |
| COc1ccc2cscc2c1 | 0.535 |
| C=CSc1cccc(C=O)c1 | 0.815 |
| C=CCC(=C=O)c1cccs1 | 1.644 |
| CC#CC(=O)Cc1cccs1 | 1.899 |

### C10H12O (±0.009 eV)

| isomer | enthalpy above the lowest of these (eV) |
| --- | --- |
| C=C[C@@H]1CC[C@@H](C#CC)C1=O | 0.000 |
| C=C[C@@H]1CC[C@H](C#CC)C1=O | 0.016 |

### C6H13BO2 (±0.008 eV)

| isomer | enthalpy above the lowest of these (eV) |
| --- | --- |
| CC(C)(C)/C=C/B(O)O | 0.000 |
| CC(C)(C)/C=C\B(O)O | 0.204 |